Isomers of C11H17N5O2 (calculated, gas phase, 298.15 K, ±1.2 kJ/mol):

isomer	enthalpy above the lowest of these (kJ/mol)
CN(c1ncn[nH]1)[C@@]1(C#N)CCC[C@](C)(O)CO1	0
CN(c1ncn[nH]1)[C@@]1(C#N)CCC[C@@](C)(O)CO1	0